A relaxed molecule, calculated positions (Å). Atoms in no particular order

18
C6H10FN
H -1.665 -1.275 -0.010
H 0.587 0.716 -1.889
C 0.384 -0.762 0.188
H 2.204 1.214 -1.371
H 0.179 1.720 0.858
H 1.451 -1.742 1.750
F -0.349 -2.622 1.471
H -0.981 -0.597 -1.464
H 2.017 -0.262 -2.298
H 0.012 -0.831 2.298
C 1.552 0.357 -1.530
H -1.340 2.771 0.824
H -2.586 1.008 -0.252
N 1.505 -0.407 -0.298
C 0.427 -1.468 1.514
C -0.864 1.830 0.591
C -1.543 0.849 -0.001
C -0.990 -0.499 -0.377

Bonds of each atom but hydrogen, with their lengths:
C3: N14 1.272, C15 1.503, C18 1.509
F7: C15 1.391
C11: H2 1.090, H4 1.089, H9 1.091, N14 1.450
N14: C3 1.272, C11 1.450
C15: C3 1.503, H6 1.086, F7 1.391, H10 1.092
C16: H5 1.082, H12 1.080, C17 1.332
C17: H13 1.084, C16 1.332, C18 1.505
C18: H1 1.092, C3 1.509, H8 1.091, C17 1.505

Double bonds: C3=N14, C16=C17

C3=N14 E: C15 and C11 on opposite sides

SMILES: C=CC/C(CF)=N\C

Atoms in the order of the SMILES: C16, C17, C18, C3, C15, F7, N14, C11